## Computed reaction thermochemistry (gas phase, 298.15 K, from a machine-learned potential, ±0.6 kcal/mol)

reaction: type; ΔH (kcal/mol)
Clc1csc(Br)n1 + Cl (hydrogen chloride) -> Clc1csc(Cl)n1 + Br (hydrogen bromide): exchange of bromine for chlorine; 1.2
Clc1csc(Br)n1 + ClCl (chlorine) -> Clc1nc(Br)sc1Cl + Cl (hydrogen chloride): chlorination of the aromatic ring; -23.5
Clc1csc(Br)n1 + O[N+](=O)[O-] (nitric acid) -> O=[N+]([O-])c1sc(Br)nc1Cl + O (water): nitration of the aromatic ring with nitric acid; -20.0
Clc1csc(C2CC2)n1 + ClCl (chlorine) -> Clc1csc(C2CC2Cl)n1 + Cl (hydrogen chloride): chlorination of a saturated carbon; -27.6
Clc1csc(C2CC2)n1 + [H][H] (hydrogen) -> CC(C)c1nc(Cl)cs1: opening of the three-membered ring with hydrogen; -36.3
Clc1csc(C2CC2)n1 + O[N+](=O)[O-] (nitric acid) -> O=[N+]([O-])c1sc(C2CC2)nc1Cl + O (water): nitration of the aromatic ring with nitric acid; -21.6
Clc1csc(C2CC2)n1 + ClCl (chlorine) -> Clc1nc(C2CC2)sc1Cl + Cl (hydrogen chloride): chlorination of the aromatic ring; -23.8
Clc1csc(C2CC2)n1 + ClCl (chlorine) -> Clc1csc(C2(Cl)CC2)n1 + Cl (hydrogen chloride): chlorination of a saturated carbon; -27.7
Clc1csc(C2CC2)n1 + [H][H] (hydrogen) -> CCCc1nc(Cl)cs1: opening of the three-membered ring with hydrogen; -34.7